**Isomers, calculated (gas phase, 298.15 K)**

C20H24O3S (±0.015 eV)

isomer	relative enthalpy (eV)
C#C[C@H]1CCCC[C@H](OCCS(C)(=O)=O)[C@@H]1C#Cc1ccccc1	0.000
C#C[C@H]1CCCC[C@@H](OCCS(C)(=O)=O)[C@@H]1C#Cc1ccccc1	0.020
C#C[C@H]1CCCC[C@H](OCCS(C)(=O)=O)[C@H]1C#Cc1ccccc1	0.030
C#C[C@H]1CCCC[C@@H](OCCS(C)(=O)=O)[C@H]1C#Cc1ccccc1	0.046

C10H10F3NO (±0.03 eV)

isomer	relative enthalpy (eV)
N[C@H](O)/C=C/c1ccc(C(F)(F)F)cc1	0.000
Nc1ccc(C/C=C/OC(F)(F)F)cc1	0.104
C=C[C@H](N/C=C/C(F)(F)F)c1ccco1	1.470

C6H14N2O2S (±0.02 eV)

isomer	relative enthalpy (eV)
N[C@H]1N[C@@H](SCCO)CCO1	0.000
CN[C@H]1SC[C@H]1N(O)CCO	2.048

C11H13BO3 (±0.03 eV)

isomer	relative enthalpy (eV)
O=C1[C@H](B(O)O)CC[C@@H]1c1ccccc1	0.000
C=Cc1ccc(B(O)O)c(C)c1C(C)=O	0.804
Cc1ccc([C@H](C=O)/C=C\B(O)O)cc1	0.923
OB(O)C1=CCC[C@H]1Oc1ccccc1	0.979
O=C[C@H](/C=C\B(O)O)Cc1ccccc1	1.016
COc1ccc(/C=C/C=C/B(O)O)cc1	1.458
C=C(/C=C/c1ccc(OC)cc1)B(O)O	1.591
C=C(CO/C=C\c1ccccc1)B(O)O	1.636
C=C(/C=C/B(O)O)c1ccc(OC)cc1	1.646
C=CO[C@H](/C=C/B(O)O)c1ccccc1	1.785
OB(O)/C(=C\Oc1ccccc1)C1CC1	1.878
OB(O)/C=C/[C@H]1C[C@H]1Oc1ccccc1	1.998

C7H11NO3 (±0.009 eV)

isomer	relative enthalpy (eV)
CC(=O)OCN(C)/C=C/C=O	0.000
CC(=O)OCN(C)/C=C\C=O	0.281

C5H11NO3S (±0.02 eV)

isomer	relative enthalpy (eV)
CCC(=O)NCS(C)(=O)=O	0.000
COCOC(=O)NCSC	0.271
COCNC(=O)OCSC	0.423
C=CCNS(=O)(=O)COC	1.849
COC[C@H]1N[C@@H]1S(C)(=O)=O	2.225

C12H15N5O4 (±0.013 eV)

isomer	relative enthalpy (eV)
CO[C@](C)(O)O[C@@H](Oc1ncc(C)nn1)c1cnccn1	0.000
CO[C@](C)(O)O[C@H](Oc1ncc(C)nn1)c1cnccn1	0.076

C9H16O2 (±0.009 eV)

isomer	relative enthalpy (eV)
CC[C@H]1C[C@@H](C(C)C)OC1=O	0.000
CC[C@H]1C[C@H](C(C)C)OC1=O	0.046